Relaxed molecules: computed positions (Å); atoms in no particular order

atom	x (Å)	y (Å)	z (Å)
S1	-1.662	1.195	0.762
O2	1.930	0.408	-0.222
H3	1.758	2.651	-0.056
H4	0.303	-1.380	-1.487
C5	-0.212	-1.062	0.453
H6	-2.070	1.017	-0.507
N7	-0.177	0.385	0.642
N8	-0.535	-1.385	-0.923
O9	0.903	2.346	0.265
H10	-0.995	-1.442	1.102
C11	0.960	1.008	0.183
H12	-0.957	-2.299	-0.992
H13	0.754	-1.443	0.781

Bonds of each atom but hydrogen, with their lengths:
S1: H6 1.345, N7 1.696
O2: C11 1.210
C5: N7 1.460, N8 1.450, H10 1.086, H13 1.089
N7: S1 1.696, C5 1.460, C11 1.375
N8: H4 1.010, C5 1.450, H12 1.009
O9: H3 0.963, C11 1.342
C11: O2 1.210, N7 1.375, O9 1.342

Double bond: O2=C11

SMILES: NCN(S)C(=O)O

Atoms in the order of the SMILES: N8, C5, N7, S1, C11, O2, O9

---

atom	x (Å)	y (Å)	z (Å)
H1	-1.966	1.778	1.625
H2	-1.051	-2.770	-0.047
H3	-0.861	-2.245	-1.726
H4	-1.717	2.497	-0.697
H5	1.472	-1.486	-1.212
H6	1.283	-2.000	0.447
C7	1.107	0.788	0.364
C8	0.165	-0.270	-0.064
O9	-1.034	-0.045	-0.125
C10	0.653	2.007	0.691
H11	-1.133	3.949	1.100
C12	-0.331	-2.594	-0.843
C13	0.734	-1.616	-0.417
H14	2.161	0.536	0.400
Si15	-1.150	2.534	0.660
F16	0.274	-3.805	-1.152
H17	1.392	2.740	0.996

Bonds of each atom but hydrogen, with their lengths:
C7: C8 1.480, C10 1.341, H14 1.084
C8: C7 1.480, O9 1.221, C13 1.503
O9: C8 1.221
C10: C7 1.341, Si15 1.879, H17 1.085
C12: H2 1.088, H3 1.087, C13 1.507, F16 1.389
C13: H5 1.093, H6 1.093, C8 1.503, C12 1.507
Si15: H1 1.473, H4 1.471, C10 1.879, H11 1.482
F16: C12 1.389

Double bonds: C7=C10, C8=O9

SMILES: O=C(/C=C\[SiH3])CCF

Atoms in the order of the SMILES: O9, C8, C7, C10, Si15, C13, C12, F16

---

atom	x (Å)	y (Å)	z (Å)
C1	1.267	-0.849	0.093
O2	0.628	-0.246	-3.529
H3	-2.750	2.149	-1.614
C4	-0.941	0.311	0.600
H5	-4.562	0.688	-0.761
C6	-3.273	-0.356	0.603
C7	-3.558	0.588	-0.378
H8	0.432	-0.497	1.998
H9	3.592	1.226	1.012
H10	-4.057	-0.992	0.987
H11	2.941	-1.599	1.207
C12	1.414	1.239	1.224
H13	3.383	-0.774	-0.277
C14	-1.241	1.274	-0.368
O15	-0.799	-1.485	-1.971
S16	0.664	-1.120	-2.420
H17	-1.759	-1.236	1.836
H18	0.893	-1.868	0.031
O19	1.350	-2.356	-2.447
H20	1.389	1.864	0.331
H21	-1.323	-0.672	-1.882
C22	-2.538	1.407	-0.857
H23	1.141	1.860	2.075
O24	1.177	-0.240	-1.231
C25	0.470	0.048	1.048
C26	2.793	0.583	1.371
C27	-1.975	-0.488	1.085
C28	2.710	-0.743	0.575
H29	2.995	0.374	2.422
H30	-0.459	1.905	-0.765

Bonds of each atom but hydrogen, with their lengths:
C1: H18 1.087, O24 1.460, C25 1.534, C28 1.525
O2: S16 1.412
C4: C14 1.398, C25 1.504, C27 1.394
C6: C7 1.391, H10 1.080, C27 1.391
C7: H5 1.079, C6 1.391, C22 1.393
C12: H20 1.090, H23 1.088, C25 1.530, C26 1.534
C14: C4 1.398, C22 1.392, H30 1.080
O15: S16 1.573, H21 0.971
S16: O2 1.412, O15 1.573, O19 1.414, O24 1.566
O19: S16 1.414
C22: H3 1.081, C7 1.393, C14 1.392
O24: C1 1.460, S16 1.566
C25: C1 1.534, C4 1.504, H8 1.096, C12 1.530
C26: H9 1.087, C12 1.534, C28 1.549, H29 1.090
C27: C4 1.394, C6 1.391, H17 1.082
C28: C1 1.525, H11 1.089, H13 1.086, C26 1.549

Double bonds: O2=S16, S16=O19
Aromatic bonds: C4:C14, C4:C27, C6:C7, C6:C27, C7:C22, C14:C22

SMILES: O=S(=O)(O)O[C@H]1CCC[C@H]1c1ccccc1

Atoms in the order of the SMILES: O2, S16, O19, O15, O24, C1, C28, C26, C12, C25, C4, C27, C6, C7, C22, C14

---

atom	x (Å)	y (Å)	z (Å)
H1	0.879	-0.848	-0.688
H2	0.829	2.094	-0.131
C3	-1.149	-1.541	-0.883
H4	-0.954	-2.112	-1.789
H5	-0.161	0.248	-1.586
H6	-0.374	-0.255	1.406
C7	2.081	0.796	0.930
C8	-0.128	-0.426	-0.729
N9	3.091	0.256	1.085
Cl10	-1.877	1.275	0.486
H11	-2.159	-1.143	-0.941
C12	-0.316	0.394	0.533
C13	0.781	1.438	0.737
H14	0.559	2.051	1.608
H15	-1.102	-2.227	-0.037

Bonds of each atom but hydrogen, with their lengths:
C3: H4 1.089, C8 1.520, H11 1.087, H15 1.090
C7: N9 1.156, C13 1.463
C8: H1 1.093, C3 1.520, H5 1.091, C12 1.517
N9: C7 1.156
Cl10: C12 1.793
C12: H6 1.089, C8 1.517, Cl10 1.793, C13 1.528
C13: H2 1.089, C7 1.463, C12 1.528, H14 1.088

Triple bond: C7#N9

SMILES: CC[C@H](Cl)CC#N

Atoms in the order of the SMILES: C3, C8, C12, Cl10, C13, C7, N9